**Geometry, calculated (gas phase, Å, at the energy minimum)**

13
C4H5N3O
C 0.8606 1.6629 0.8544
H 0.7196 -0.7915 -2.1960
N 1.1684 0.7304 -0.0379
H -2.1152 0.8310 1.7531
C 0.4807 -1.2635 -1.2398
C -1.1651 0.8059 1.2367
H 1.6103 2.4161 1.0565
H -1.2828 -1.8494 -0.7774
N -0.9761 -0.1839 0.3632
C 0.2068 -0.1730 -0.2457
H 1.3769 -1.7954 -0.9103
O -0.5950 -2.1492 -1.3839
N -0.2892 1.7594 1.5271
SMILES: OCc1ncncn1